**Electron affinities of radicals, calculated (isolated molecules, 298.15 K, machine-learned potential, ±0.6 kcal/mol)**

{"radical": "CCCc1c(C)ccc(B([O])O)c1C(C)(O)C(N)=O", "anion": "CCCc1c(C)ccc(B([O-])O)c1C(C)(O)C(N)=O", "electron_affinity_kcal_per_mol": 83.7}
{"radical": "CCCc1c(C)ccc(B(O)O)c1C(C)(O)C([NH])=O", "anion": "CCCc1c(C)ccc(B(O)O)c1C(C)(O)C([NH-])=O", "electron_affinity_kcal_per_mol": 84.3}
{"radical": "CCCc1cc([N]C(C)=O)ccc1SC", "anion": "CCCc1cc([N-]C(C)=O)ccc1SC", "electron_affinity_kcal_per_mol": 62.1}
{"radical": "[CH2]C(=O)Nc1ccc(SC)c(CCC)c1", "anion": "[CH2-]C(=O)Nc1ccc(SC)c(CCC)c1", "electron_affinity_kcal_per_mol": 48.0}